Computed reaction enthalpies from bond strengths (isolated molecules, 298.15 K, bond dissociation enthalpies in kJ/mol, ±2 kJ/mol)

COCCS + ClCl → Cl + SCCOCCl; broken H-C in COCCS 403.8, Cl-Cl in ClCl 242.0; formed H-Cl in Cl 431.1, C-Cl in SCCOCCl 349.4; ΔH 645.8 - 780.5 = -134.7 kJ/mol

C#CC=NCNC(C)=O + CCl → C + C#CC=NCNC(=O)CCl; broken H-C in C#CC=NCNC(C)=O 414.1, C-Cl in CCl 349.7; formed H-C in C 438.0, C-Cl in C#CC=NCNC(=O)CCl 336.0; ΔH 763.8 - 774.0 = -10.2 kJ/mol